Distorted molecules: calculated positions (Å), displacements from the relaxed shape (Å), forces (eV/Å, ±0.009) and work on the way back, half of force times distance (eV); atoms in the order of the SMILES, hydrogens last

C[Si](C)(C)C[C@@H](CC=O)c1ccncc1

34
positions, displacements, forces, work
C -2.039 -1.004 -1.517 0.000 0.000 0.000 0.016 0.022 0.005 0.000
Si -1.161 -1.477 0.065 0.000 0.000 0.000 -0.006 -0.001 -0.018 0.000
C 0.374 -2.467 -0.335 0.000 0.000 0.000 0.023 -0.008 -0.010 0.000
C -2.289 -2.513 1.136 0.000 0.000 0.000 0.003 0.008 0.007 0.000
C -0.761 0.090 1.036 0.000 0.000 0.000 -0.024 -0.010 0.010 0.000
C -0.142 1.253 0.247 0.000 0.000 0.000 -0.021 -0.020 -0.036 0.000
C -0.013 2.507 1.111 0.000 0.000 0.000 -0.430 0.014 -0.096 0.000
C -1.326 3.170 1.428 0.000 0.000 0.000 -4.912 -1.525 -2.249 0.000
O -2.494 2.819 0.903 -0.106 -0.032 -0.049 5.706 1.719 2.565 0.393
C 1.199 0.885 -0.337 0.000 0.000 0.000 0.025 0.006 -0.025 0.000
C 1.433 0.942 -1.707 0.000 0.000 0.000 0.015 -0.009 0.006 0.000
C 2.679 0.575 -2.207 0.000 0.000 0.000 -0.007 0.001 0.030 0.000
N 3.694 0.166 -1.442 0.000 0.000 0.000 -0.011 0.006 -0.046 0.000
C 3.468 0.123 -0.126 0.000 0.000 0.000 0.026 -0.011 0.043 0.000
C 2.260 0.467 0.465 0.000 0.000 0.000 -0.015 0.011 0.016 0.000
H -2.901 -0.368 -1.313 0.000 0.000 0.000 0.005 -0.002 -0.001 0.000
H -1.375 -0.463 -2.194 0.000 0.000 0.000 -0.011 -0.009 0.010 0.000
H -2.392 -1.892 -2.044 0.000 0.000 0.000 -0.002 -0.007 -0.002 0.000
H 0.100 -3.408 -0.815 0.000 0.000 0.000 -0.004 0.008 0.004 0.000
H 0.934 -2.710 0.570 0.000 0.000 0.000 -0.004 0.004 -0.004 0.000
H 1.046 -1.932 -1.007 0.000 0.000 0.000 -0.011 -0.005 0.010 0.000
H -1.806 -2.768 2.081 0.000 0.000 0.000 -0.002 -0.004 0.001 0.000
H -2.557 -3.446 0.639 0.000 0.000 0.000 0.002 -0.002 -0.004 0.000
H -3.212 -1.979 1.367 0.000 0.000 0.000 -0.003 0.001 0.000 0.000
H -0.112 -0.170 1.879 0.000 0.000 0.000 0.010 -0.005 0.007 0.000
H -1.705 0.433 1.470 0.000 0.000 0.000 0.015 0.009 -0.013 0.000
H -0.811 1.500 -0.581 0.000 0.000 0.000 0.012 0.003 0.028 0.000
H 0.603 3.268 0.619 0.000 0.000 0.000 -0.030 0.005 -0.003 0.000
H 0.493 2.288 2.057 0.000 0.000 0.000 -0.027 0.006 0.019 0.000
H -1.265 4.018 2.133 0.000 0.000 0.000 -0.324 -0.207 -0.234 0.000
H 0.652 1.261 -2.385 0.000 0.000 0.000 0.000 0.000 0.000 0.000
H 2.870 0.609 -3.272 0.000 0.000 0.000 0.000 -0.001 -0.003 0.000
H 4.298 -0.207 0.486 0.000 0.000 0.000 -0.016 0.007 -0.013 0.000
H 2.153 0.395 1.539 0.000 0.000 0.000 0.006 -0.006 -0.006 0.000

Sum of the work: 0.393 eV. Energy above the relaxed shape: 0.449 eV

C=C[C@@H]1C(=O)OC[C@H]1c1ccc(C)cc1

29
positions, displacements, forces, work
C 2.281 1.423 1.588 0.000 0.000 0.000 -0.059 -0.069 -0.135 0.000
C 2.639 0.142 1.573 0.000 0.000 0.000 -0.694 -1.065 0.175 0.000
C 1.987 -0.973 0.728 -0.077 -0.080 0.070 5.217 5.521 -4.711 0.587
C 3.139 -1.799 0.070 0.000 0.000 0.000 -0.863 -0.561 0.729 0.000
O 4.153 -2.163 0.585 0.000 0.000 0.000 0.099 0.208 -0.124 0.000
O 2.777 -2.177 -1.181 0.000 0.000 0.000 0.101 0.247 -0.003 0.000
C 1.492 -1.623 -1.506 0.000 0.000 0.000 -0.019 0.080 -0.003 0.000
C 1.313 -0.417 -0.582 0.000 0.000 0.000 -0.493 -0.833 0.831 0.000
C -0.125 -0.011 -0.413 0.000 0.000 0.000 -0.030 0.059 -0.199 0.000
C -1.034 -0.798 0.295 0.000 0.000 0.000 -0.022 0.005 0.007 0.000
C -2.363 -0.415 0.416 0.000 0.000 0.000 -0.013 -0.009 -0.001 0.000
C -2.832 0.763 -0.168 0.000 0.000 0.000 -0.034 -0.014 0.014 0.000
C -4.277 1.158 -0.052 0.000 0.000 0.000 0.033 -0.025 -0.007 0.000
C -1.925 1.545 -0.878 0.000 0.000 0.000 0.016 0.021 -0.001 0.000
C -0.593 1.163 -1.000 0.000 0.000 0.000 -0.009 -0.020 0.022 0.000
H 1.522 1.815 0.926 0.000 0.000 0.000 -0.065 -0.004 0.050 0.000
H 2.736 2.114 2.282 0.000 0.000 0.000 0.116 0.011 -0.092 0.000
H 3.396 -0.225 2.255 0.000 0.000 0.000 0.054 0.057 0.019 0.000
H 1.424 -1.564 1.244 0.000 0.000 0.000 -3.501 -3.525 3.119 0.000
H 0.726 -2.378 -1.323 0.000 0.000 0.000 -0.003 -0.004 -0.006 0.000
H 1.498 -1.362 -2.560 0.000 0.000 0.000 0.011 -0.007 -0.020 0.000
H 1.869 0.424 -1.005 0.000 0.000 0.000 0.179 -0.123 0.343 0.000
H -0.709 -1.717 0.765 0.000 0.000 0.000 -0.009 -0.002 -0.004 0.000
H -3.048 -1.038 0.978 0.000 0.000 0.000 0.011 0.010 -0.005 0.000
H -4.395 2.237 -0.134 0.000 0.000 0.000 -0.006 0.019 -0.001 0.000
H -4.869 0.698 -0.844 0.000 0.000 0.000 0.002 0.001 0.006 0.000
H -4.694 0.839 0.901 0.000 0.000 0.000 -0.008 0.002 0.001 0.000
H -2.258 2.467 -1.336 0.000 0.000 0.000 -0.012 0.004 -0.003 0.000
H 0.095 1.790 -1.552 0.000 0.000 0.000 0.002 0.013 -0.003 0.000

Sum of the work: 0.587 eV. Energy above the relaxed shape: 0.535 eV

COC/C=C/C=C\c1ccncc1

26
positions, displacements, forces, work
C -3.569 -1.575 1.441 0.000 0.000 0.000 -0.006 -0.002 0.018 0.000
O -2.521 -0.716 1.056 0.000 0.000 0.000 -0.012 0.012 -0.005 0.000
C -2.856 0.631 1.274 0.000 0.000 0.000 0.022 -0.042 -0.025 0.000
C -1.755 1.525 0.818 0.000 0.000 0.000 0.117 0.183 -0.043 0.000
C -0.626 1.100 0.236 0.000 0.000 0.000 -0.482 -1.665 0.201 0.000
C 0.428 1.918 -0.216 0.026 -0.105 -0.007 -2.299 5.579 0.887 0.326
C 1.600 1.711 -0.739 0.000 0.000 0.000 2.157 -1.454 -0.894 0.000
C 2.170 0.370 -0.925 0.000 0.000 0.000 0.365 -0.100 -0.180 0.000
C 2.946 0.101 -2.054 0.000 0.000 0.000 -0.001 -0.055 0.030 0.000
C 3.488 -1.165 -2.228 0.000 0.000 0.000 0.000 0.017 -0.014 0.000
N 3.327 -2.168 -1.360 0.000 0.000 0.000 0.009 -0.015 -0.006 0.000
C 2.604 -1.900 -0.271 0.000 0.000 0.000 -0.021 -0.015 0.015 0.000
C 2.016 -0.670 -0.006 0.000 0.000 0.000 0.008 0.042 -0.036 0.000
H -4.473 -1.381 0.856 0.000 0.000 0.000 0.001 -0.004 0.002 0.000
H -3.235 -2.592 1.261 0.000 0.000 0.000 -0.001 0.001 -0.010 0.000
H -3.806 -1.457 2.503 0.000 0.000 0.000 0.000 0.001 -0.001 0.000
H -3.055 0.803 2.342 0.000 0.000 0.000 0.008 0.013 -0.008 0.000
H -3.783 0.884 0.738 0.000 0.000 0.000 0.015 0.001 0.001 0.000
H -1.912 2.586 0.987 0.000 0.000 0.000 0.025 0.004 -0.005 0.000
H -0.494 0.041 0.070 0.000 0.000 0.000 -0.261 -0.190 0.107 0.000
H 0.152 3.076 -0.139 0.000 0.000 0.000 0.530 -2.352 -0.135 0.000
H 2.215 2.526 -1.103 0.000 0.000 0.000 -0.187 0.052 0.094 0.000
H 3.118 0.870 -2.796 0.000 0.000 0.000 0.004 -0.002 -0.002 0.000
H 4.083 -1.386 -3.104 0.000 0.000 0.000 0.005 -0.004 -0.008 0.000
H 2.492 -2.714 0.435 0.000 0.000 0.000 0.003 -0.001 -0.001 0.000
H 1.472 -0.522 0.914 0.000 0.000 0.000 -0.001 0.000 0.016 0.000

Sum of the work: 0.326 eV. Energy above the relaxed shape: 0.345 eV